Bond dissociation enthalpies (computed, isolated molecules, 298.15 K, some bonds left out, from a machine-learned potential, ±0.5 kcal/mol):

C=CC(Br)OC(=O)CC=O

| bond | radicals formed | bond dissociation enthalpy (kcal/mol) |
| --- | --- | --- |
| C-Br | C=C[CH]OC(=O)CC=O + [Br] | 53.8 |
| C-O | C=C[CH]Br + [O]C(=O)CC=O | 74.9 |
| C-C | [CH2]C(=O)OC(Br)C=C + [CH]=O | 77.3 |
| C-C | C=CC(Br)O[C]=O + [CH2]C=O | 85.3 |
| C-H | C=C[C](Br)OC(=O)CC=O + [H] | 88.2 |
| C-H | C=CC(Br)OC(=O)C[C]=O + [H] | 90.0 |
| C-H | C=CC(Br)OC(=O)[CH]C=O + [H] | 91.0 |
| C-O | C=CC([O])Br + O=[C]CC=O | 97.8 |
| C-C | [CH]=C + O=CCC(=O)O[CH]Br | 102.0 |
| C-H | C=[C]C(Br)OC(=O)CC=O + [H] | 109.4 |
| C-H | [CH]=CC(Br)OC(=O)CC=O + [H] | 112.6 |

C=CC(Br)OC(=O)CN(C)C

| bond | radicals formed | bond dissociation enthalpy (kcal/mol) |
| --- | --- | --- |
| C-Br | C=C[CH]OC(=O)CN(C)C + [Br] | 54.3 |
| C-N | [CH2]C(=O)OC(Br)C=C + C[N]C | 74.4 |
| C-H | C=CC(Br)OC(=O)[CH]N(C)C + [H] | 79.5 |
| C-N | C=CC(Br)OC(=O)C[N]C + [CH3] | 80.1 |
| C-C | C=CC(Br)O[C]=O + [CH2]N(C)C | 85.1 |
| C-H | C=C[C](Br)OC(=O)CN(C)C + [H] | 87.9 |
| C-H | [CH2]N(C)CC(=O)OC(Br)C=C + [H] | 92.8 |
| C-O | C=CC([O])Br + CN(C)C[C]=O | 95.8 |
| C-C | [CH]=C + CN(C)CC(=O)O[CH]Br | 102.3 |
| C-H | C=[C]C(Br)OC(=O)CN(C)C + [H] | 111.4 |
| C-H | [CH]=CC(Br)OC(=O)CN(C)C + [H] | 112.0 |

C=CC(Br)OC(C)=O

| bond | radicals formed | bond dissociation enthalpy (kcal/mol) |
| --- | --- | --- |
| C-Br | C=C[CH]OC(C)=O + [Br] | 53.7 |
| C-O | C=C[CH]Br + CC([O])=O | 73.2 |
| C-H | C=C[C](Br)OC(C)=O + [H] | 87.9 |
| C-C | C=CC(Br)O[C]=O + [CH3] | 95.6 |
| C-O | C=CC([O])Br + C[C]=O | 97.8 |
| C-H | [CH2]C(=O)OC(Br)C=C + [H] | 98.5 |
| C-C | [CH]=C + CC(=O)O[CH]Br | 101.2 |
| C-H | C=[C]C(Br)OC(C)=O + [H] | 108.8 |
| C-H | [CH]=CC(Br)OC(C)=O + [H] | 112.4 |

C=CC(C#CC)OC(=O)CCN

| bond | radicals formed | bond dissociation enthalpy (kcal/mol) |
| --- | --- | --- |
| C-O | C=C[CH]C#CC + NCCC([O])=O | 65.6 |
| C-H | C=C[C](C#CC)OC(=O)CCN + [H] | 78.7 |
| C-C | [CH2]C(=O)OC(C#CC)C=C + [CH2]N | 80.4 |
| C-N | [CH2]CC(=O)OC(C#CC)C=C + [NH2] | 87.3 |
| C-C | [CH]=C + CC#C[CH]OC(=O)CCN | 87.7 |
| C-H | [CH2]C#CC(C=C)OC(=O)CCN + [H] | 91.4 |
| C-H | C=CC(C#CC)OC(=O)C[CH]N + [H] | 92.5 |
| C-C | C=CC(C#CC)O[C]=O + [CH2]CN | 94.7 |
| C-H | C=CC(C#CC)OC(=O)[CH]CN + [H] | 95.8 |
| N-H | C=CC(C#CC)OC(=O)CC[NH] + [H] | 101.0 |
| C-O | C=CC([O])C#CC + NCC[C]=O | 101.0 |
| C-C | C=C[CH]OC(=O)CCN + [C]#CC | 105.3 |
| C-H | C=[C]C(C#CC)OC(=O)CCN + [H] | 110.4 |
| C-H | [CH]=CC(C#CC)OC(=O)CCN + [H] | 112.3 |
| C-C | [C]#CC(C=C)OC(=O)CCN + [CH3] | 126.6 |